# Computed bond strengths of CC(CN)CCS(C)(=O)=O (isolated molecules, 298.15 K, ±2 kJ/mol)

| bond | radicals formed | bond dissociation enthalpy (kJ/mol) |
| --- | --- | --- |
| C-C | [CH3] + CS(=O)(=O)CC[CH]CN | 367 |
| C-C | C[CH]CCS(C)(=O)=O + [CH2]N | 345 |
| C-N | [CH2]C(C)CCS(C)(=O)=O + [NH2] | 365 |
| C-C | C[CH]CN + [CH2]CS(C)(=O)=O | 372 |
| C-C | [CH2]C(C)CN + [CH2]S(C)(=O)=O | 393 |
| C-S | [CH2]CC(C)CN + C[S](=O)=O | 308 |
| C-S | CC(CN)CC[S](=O)=O + [CH3] | 301 |
| C-H | [CH2]C(CN)CCS(C)(=O)=O + [H] | 426 |
| C-H | C[C](CN)CCS(C)(=O)=O + [H] | 411 |
| C-H | CC([CH]N)CCS(C)(=O)=O + [H] | 381 |
| N-H | CC(C[NH])CCS(C)(=O)=O + [H] | 417 |
| C-H | CC([CH]CS(C)(=O)=O)CN + [H] | 408 |
| C-H | CC(CN)C[CH]S(C)(=O)=O + [H] | 413 |
| C-H | [CH2]S(=O)(=O)CCC(C)CN + [H] | 440 |